Computed bond lengths and angles of CP(C)[C@H]1C[C@]1(O)S(N)(=O)=O (isolated molecules, atoms numbered as in the SMILES, hydrogens last)

bond	length (Å)
C1-P2	1.837
P2-C3	1.837
P2-C4	1.828
C4-C5	1.519
C5-C6	1.494
C6-O7	1.388
C6-S8	1.772
S8-N9	1.632
S8=O10	1.425
S8=O11	1.427
C6-C4	1.494

angle	value (degrees)
C1-P2-C3	99.4
C1-P2-C4	97.5
C3-P2-C4	98.2
P2-C4-C5	119.7
P2-C4-C6	118.7
C5-C4-C6	59.4
C4-C5-C6	59.4
C5-C6-O7	121.7
C5-C6-S8	117.5
C5-C6-C4	61.1
O7-C6-S8	111.4
O7-C6-C4	118.3
S8-C6-C4	118.5
C6-S8-N9	106.1